Deprotonation enthalpies (computed, isolated molecules, 298.15 K, ±0.5 kcal/mol)

OC=CCc1ccccc1:

ion formed: atom, deprotonation enthalpy (kcal/mol)
- [O-]C=CCc1ccccc1: O, 350.0

OC=CCl:

- [O-]C=CCl: O, 349.6

OC=COC(F)(F)F:

- [O-]C=COC(F)(F)F: O, 345.2

OC=COc1ccccc1:

- [O-]C=COc1ccccc1: O, 349.5

OC=C[SiH3]:

- [O-]C=C[SiH3]: O, 344.4

C#CC=COCC=C:

- [C-]#CC=COCC=C: C, 374.9